Isomers, computed (gas phase, 298.15 K)

C9H10N2O3S (±0.2 kcal/mol)

isomer: relative enthalpy (kcal/mol)
CSC/C(=N/O)c1ccc([N+](=O)[O-])cc1: 1.8
CSC/C(=N\O)c1ccc([N+](=O)[O-])cc1: 0.0

C8H16O3S (±0.5 kcal/mol)

CC(C)(C)/C=C/[C@@H](O)S(C)(=O)=O: 21.7
CC(C)[C@@H](CC=O)CS(C)(=O)=O: 15.1
CC(C)(C)C/C(O)=C/S(C)(=O)=O: 12.5
CS(=O)(=O)[C@@H]1CCC[C@H](CO)C1: 7.5
CS[C@@H](O)C(=O)OCC(C)(C)C: 0.0

C10H21N3O (±0.2 kcal/mol)

NN[C@@]12CCCCN[C@H]1C[C@@H]2CCO: 9.2
NN[C@@]12CCCCN[C@H]1C[C@H]2CCO: 4.7
NN[C@@]12CCCCN[C@@H]1C[C@H]2CCO: 3.1
NN[C@@]12CCCCN[C@@H]1C[C@@H]2CCO: 0.0

C11H15N (±0.2 kcal/mol)

CC(C)/C=N\Cc1ccccc1: 3.2
CC(C)/C=N/Cc1ccccc1: 0.0